Enthalpies of isomers, computed (gas phase, 298.15 K, ±0.012 eV):

C12H18N2O3:

isomer	relative enthalpy (eV)
CN[C@H]1C[C@H](CNc2coc(C=O)c2)C[C@@H]1O	0.255
CN[C@H]1C[C@H](CNc2coc(C=O)c2)C[C@H]1O	0.245
CN[C@H]1C[C@@H](CNc2coc(C=O)c2)C[C@@H]1O	0.242
CN[C@H]1C[C@@H](CNc2coc(C=O)c2)C[C@H]1O	0.000

C17H24N2O4S:

isomer	relative enthalpy (eV)
O=C(Oc1cc(S(=O)(=O)N[C@]23CCCC[C@H]2CCC3)c[nH]1)C1CC1	0.005
O=C(Oc1cc(S(=O)(=O)N[C@]23CCCC[C@@H]2CCC3)c[nH]1)C1CC1	0.000

C4H9NO3S4:

isomer	relative enthalpy (eV)
CS[C@]1(O)SCS[C@@H]1S(N)(=O)=O	0.181
CS[C@]1(O)SCS[C@H]1S(N)(=O)=O	0.000